**Bond strengths, calculated (isolated molecules, 298.15 K, ±0.019 eV)**

CC1CC1B(O)O:

| bond | radicals formed | bond dissociation enthalpy (eV) |
| --- | --- | --- |
| B-O | CC1CC1[B]O + [OH] (hydroxyl radical) | 6.431 |
| C-B | CC1[CH]C1 + O[B]O | 4.956 |
| O-H | CC1CC1B([O])O + [H] (hydrogen atom) | 4.938 |
| C-H | CC1[CH]C1B(O)O + [H] (hydrogen atom) | 4.831 |
| C-H | C[C]1CC1B(O)O + [H] (hydrogen atom) | 4.590 |
| C-H | CC1C[C]1B(O)O + [H] (hydrogen atom) | 4.465 |
| C-C | [CH3] (methyl radical) + OB(O)C1[CH]C1 | 4.262 |
| C-H | [CH2]C1CC1B(O)O + [H] (hydrogen atom) | 4.256 |

CC1CC1Br:

| bond | radicals formed | bond dissociation enthalpy (eV) |
| --- | --- | --- |
| C-H | CC1[CH]C1Br + [H] (hydrogen atom) | 4.673 |
| C-H | CC1C[C]1Br + [H] (hydrogen atom) | 4.553 |
| C-H | C[C]1CC1Br + [H] (hydrogen atom) | 4.517 |
| C-H | [CH2]C1CC1Br + [H] (hydrogen atom) | 4.283 |
| C-C | [CH3] (methyl radical) + BrC1[CH]C1 | 4.245 |
| C-Br | CC1[CH]C1 + [Br] (bromine atom) | 3.376 |

CC1CC1CCO:

| bond | radicals formed | bond dissociation enthalpy (eV) |
| --- | --- | --- |
| C-H | CC1[CH]C1CCO + [H] (hydrogen atom) | 4.749 |
| C-H | C[C]1CC1CCO + [H] (hydrogen atom) | 4.619 |
| C-H | CC1C[C]1CCO + [H] (hydrogen atom) | 4.608 |
| O-H | CC1CC1CC[O] + [H] (hydrogen atom) | 4.566 |
| C-C | CC1[CH]C1 + [CH2]CO | 4.297 |
| C-C | [CH3] (methyl radical) + OCCC1[CH]C1 | 4.281 |
| C-H | [CH2]C1CC1CCO + [H] (hydrogen atom) | 4.248 |
| C-H | CC1CC1[CH]CO + [H] (hydrogen atom) | 4.215 |
| C-H | CC1CC1C[CH]O + [H] (hydrogen atom) | 4.159 |
| C-O | [CH2]CC1CC1C + [OH] (hydroxyl radical) | 4.105 |
| C-C | [CH2]C1CC1C + [CH2]O | 3.638 |

CCC1CC1C(C)(C)C:

| bond | radicals formed | bond dissociation enthalpy (eV) |
| --- | --- | --- |
| C-H | CCC1[CH]C1C(C)(C)C + [H] (hydrogen atom) | 4.695 |
| C-H | CC[C]1CC1C(C)(C)C + [H] (hydrogen atom) | 4.578 |
| C-H | CCC1C[C]1C(C)(C)C + [H] (hydrogen atom) | 4.576 |
| C-H | [CH2]C(C)(C)C1CC1CC + [H] (hydrogen atom) | 4.447 |
| C-H | [CH2]CC1CC1C(C)(C)C + [H] (hydrogen atom) | 4.399 |
| C-C | [CH2]C (ethyl radical) + CC(C)(C)C1[CH]C1 | 4.238 |
| C-H | C[CH]C1CC1C(C)(C)C + [H] (hydrogen atom) | 4.202 |
| C-C | CCC1[CH]C1 + C[C](C)C (tert-butyl radical) | 4.138 |
| C-C | [CH3] (methyl radical) + [CH2]C1CC1C(C)(C)C | 3.765 |
| C-C | CCC1CC1[C](C)C + [CH3] (methyl radical) | 3.696 |

CCC1CC1CCO:

| bond | radicals formed | bond dissociation enthalpy (eV) |
| --- | --- | --- |
| C-H | CCC1[CH]C1CCO + [H] (hydrogen atom) | 4.763 |
| C-H | CCC1C[C]1CCO + [H] (hydrogen atom) | 4.620 |
| C-H | CC[C]1CC1CCO + [H] (hydrogen atom) | 4.613 |
| O-H | CCC1CC1CC[O] + [H] (hydrogen atom) | 4.570 |
| C-H | [CH2]CC1CC1CCO + [H] (hydrogen atom) | 4.439 |
| C-C | CCC1[CH]C1 + [CH2]CO | 4.318 |
| C-C | [CH2]C (ethyl radical) + OCCC1[CH]C1 | 4.269 |
| C-H | CCC1CC1[CH]CO + [H] (hydrogen atom) | 4.265 |
| C-H | C[CH]C1CC1CCO + [H] (hydrogen atom) | 4.199 |
| C-H | CCC1CC1C[CH]O + [H] (hydrogen atom) | 4.167 |
| C-O | [CH2]CC1CC1CC + [OH] (hydroxyl radical) | 4.114 |
| C-C | [CH3] (methyl radical) + [CH2]C1CC1CCO | 3.757 |
| C-C | [CH2]C1CC1CC + [CH2]O | 3.656 |

CCC1CC1CN:

| bond | radicals formed | bond dissociation enthalpy (eV) |
| --- | --- | --- |
| C-H | CCC1[CH]C1CN + [H] (hydrogen atom) | 4.718 |
| C-H | CCC1C[C]1CN + [H] (hydrogen atom) | 4.637 |
| C-H | CC[C]1CC1CN + [H] (hydrogen atom) | 4.604 |
| C-H | [CH2]CC1CC1CN + [H] (hydrogen atom) | 4.404 |
| N-H | CCC1CC1C[NH] + [H] (hydrogen atom) | 4.336 |
| C-C | [CH2]C (ethyl radical) + NCC1[CH]C1 | 4.263 |
| C-H | C[CH]C1CC1CN + [H] (hydrogen atom) | 4.206 |
| C-C | CCC1[CH]C1 + [CH2]N | 3.982 |
| C-H | CCC1CC1[CH]N + [H] (hydrogen atom) | 3.964 |
| C-C | [CH3] (methyl radical) + [CH2]C1CC1CN | 3.767 |
| C-N | [CH2]C1CC1CC + [NH2] (amino radical) | 3.600 |

CN(C)C1CC1 (dimethylaminocyclopropane):

| bond | radicals formed | bond dissociation enthalpy (eV) |
| --- | --- | --- |
| C-H | CN(C)C1[CH]C1 + [H] (hydrogen atom) | 4.744 |
| C-H | CN(C)[C]1CC1 + [H] (hydrogen atom) | 4.300 |
| C-H | [CH2]N(C)C1CC1 + [H] (hydrogen atom) | 4.032 |
| C-N | C[N]C + [CH]1CC1 | 3.904 |
| C-N | [CH3] (methyl radical) + C[N]C1CC1 | 3.310 |

CN(C)C1CC1Br:

| bond | radicals formed | bond dissociation enthalpy (eV) |
| --- | --- | --- |
| C-H | CN(C)C1[CH]C1Br + [H] (hydrogen atom) | 4.724 |
| C-H | CN(C)C1C[C]1Br + [H] (hydrogen atom) | 4.612 |
| C-H | CN(C)[C]1CC1Br + [H] (hydrogen atom) | 4.211 |
| C-H | [CH2]N(C)C1CC1Br + [H] (hydrogen atom) | 4.050 |
| C-N | C[N]C + BrC1[CH]C1 | 3.872 |
| C-Br | CN(C)C1[CH]C1 + [Br] (bromine atom) | 3.403 |
| C-N | [CH3] (methyl radical) + C[N]C1CC1Br | 3.336 |